# Calculated conformers of CS(=O)(=O)COCCO (isolated molecules, atoms numbered as in the SMILES, hydrogens last, from a machine-learned potential, ±0.1 kcal/mol)

conformer: shape | ΔE (kcal/mol)
1: C1-S2-C5-O6 54°; S2-C5-O6-C7 118°; C5-O6-C7-C8 -80°; O6-C7-C8-O9 72°; C7-C8-O9-H19 -91°; hydrogen bond O9-H···O3 1.89 Å | 0.00
2: C1-S2-C5-O6 -61°; S2-C5-O6-C7 -86°; C5-O6-C7-C8 -171°; O6-C7-C8-O9 62°; C7-C8-O9-H19 -55° | 1.23
3: C1-S2-C5-O6 53°; S2-C5-O6-C7 71°; C5-O6-C7-C8 53°; O6-C7-C8-O9 -72°; C7-C8-O9-H19 -35°; hydrogen bond O9-H···O3 2.11 Å | 2.09
4: C1-S2-C5-O6 58°; S2-C5-O6-C7 87°; C5-O6-C7-C8 84°; O6-C7-C8-O9 59°; C7-C8-O9-H19 -47° | 2.30
5: C1-S2-C5-O6 -178°; S2-C5-O6-C7 119°; C5-O6-C7-C8 -79°; O6-C7-C8-O9 72°; C7-C8-O9-H19 -92°; hydrogen bond O9-H···O4 1.87 Å | 3.41